# Computed proton affinities (gas phase, 298.15 K, from a machine-learned potential, ±0.4 kcal/mol)

## CCC(Cl)C(N)=O

ion formed	atom	proton affinity (kcal/mol)
CCC(Cl)C(N)=[OH+]	O	204.8

## CCC(Cl)CC(C)=O

ion formed	atom	proton affinity (kcal/mol)
CCC(Cl)CC(C)=[OH+]	O	200.3

## CCC(Cl)CCO

ion formed	atom	proton affinity (kcal/mol)
CCC(Cl)CC[OH2+]	O	195.5

## CCC(Cl)CO

ion formed	atom	proton affinity (kcal/mol)
CCC(Cl)C[OH2+]	O	186.5